**Geometry (calculated, isolated molecules, Å, at the energy minimum)**

22
C10H10FN
C 0.99 -0.88 1.04
H 1.60 -0.10 1.45
C -1.01 1.15 -1.31
C 1.27 -2.20 1.38
H -0.79 3.61 0.28
C -0.08 -0.58 0.18
H -1.55 0.43 -1.91
F 0.77 -4.49 1.19
C 0.49 1.84 0.29
H -1.70 -1.43 -0.97
H -1.16 -3.76 -0.38
H 1.51 1.66 -0.07
H -1.33 3.00 -2.35
C -0.56 -2.95 0.01
C -0.85 -1.63 -0.33
C -0.88 2.46 -1.53
H 0.52 1.92 1.38
H 0.66 3.78 -0.71
H 2.09 -2.44 2.04
N -0.38 0.74 -0.13
C 0.49 -3.21 0.86
C -0.11 3.08 -0.39
SMILES: Fc1ccc(N2C=CCC2)cc1